Calculated positions (Å) and forces (eV/Å, ±0.009), one bond to hydrogen stretched or pressed. Atoms in the order of the SMILES, hydrogens last

| molecule | bond | relaxed length (Å) | length (Å) | force on H, away from its neighbour (eV/Å) | energy above the relaxed shape (eV) |
| --- | --- | --- | --- | --- | --- |
| C=Cc1ccc(C2CC2)o1 | C8–H18 | 1.079 | 1.403 | -4.735 | 1.037 |
| C=C(CO/C=C/C#N)c1ccccc1 | C13–H24 | 1.081 | 0.951 | 6.630 | 0.376 |

C=Cc1ccc(C2CC2)o1

20
positions, forces
C 0.802 3.513 0.457 0.008 -0.009 0.025
C 0.294 2.951 -0.646 -0.008 0.039 -0.034
C -0.109 1.570 -0.758 0.000 -0.020 0.023
C -0.642 0.860 -1.791 -0.011 -0.034 0.015
C -0.852 -0.468 -1.305 0.021 0.017 0.029
C -0.427 -0.476 -0.013 0.041 0.010 -0.024
C -0.351 -1.510 1.022 0.069 0.016 0.163
C 0.893 -2.360 1.127 1.051 -1.066 3.831
C -0.385 -2.952 0.610 0.066 -0.098 0.198
O 0.030 0.763 0.334 -0.001 0.019 -0.005
H 1.078 4.556 0.468 0.000 -0.003 -0.005
H 0.947 2.938 1.360 0.000 0.003 -0.004
H 0.154 3.539 -1.544 0.006 -0.016 0.016
H -0.862 1.244 -2.771 -0.005 0.010 -0.021
H -1.274 -1.302 -1.836 0.000 -0.014 -0.013
H -0.831 -1.257 1.956 -0.027 -0.010 0.002
H 1.677 -2.166 0.412 0.166 -0.055 0.213
H 1.322 -2.721 2.413 -1.391 1.215 -4.360
H -0.924 -3.637 1.246 -0.018 0.019 -0.022
H -0.441 -3.167 -0.445 0.033 -0.025 -0.029

C=C(CO/C=C/C#N)c1ccccc1

25
positions, forces
C 0.728 -2.286 -0.365 -0.002 -0.013 0.010
C -0.136 -1.272 -0.241 -0.023 -0.014 0.000
C -1.315 -1.421 0.687 0.039 0.033 0.012
O -1.613 -0.239 1.433 -0.014 -0.004 -0.006
C -0.756 0.126 2.391 0.018 -0.026 -0.016
C 0.377 -0.496 2.758 -0.015 0.028 0.028
C 1.150 0.044 3.826 -0.034 -0.029 -0.056
N 1.793 0.467 4.692 0.031 0.021 0.044
C -0.020 -0.027 -1.028 0.010 -0.038 0.042
C -1.156 0.659 -1.464 -0.014 0.025 -0.022
C -1.036 1.812 -2.231 0.013 0.002 -0.004
C 0.222 2.306 -2.558 -0.096 -0.057 0.039
C 1.359 1.643 -2.110 -5.809 -2.318 1.385
C 1.238 0.489 -1.347 -0.090 0.000 -0.011
H 0.637 -3.175 0.246 0.003 0.017 -0.011
H 1.526 -2.262 -1.092 0.002 -0.001 0.003
H -1.155 -2.257 1.370 -0.001 -0.011 0.002
H -2.226 -1.609 0.122 -0.017 -0.003 -0.012
H -1.084 1.029 2.885 -0.002 0.010 0.006
H 0.750 -1.381 2.272 0.005 -0.013 -0.010
H -2.141 0.293 -1.211 -0.002 -0.003 0.006
H -1.924 2.325 -2.569 -0.030 0.005 -0.002
H 0.315 3.207 -3.147 0.008 -0.003 0.001
H 2.223 1.985 -2.314 6.020 2.384 -1.425
H 2.125 -0.007 -0.976 -0.004 0.007 -0.004